**Calculated acidities (isolated molecules, 298.15 K, from a machine-learned potential, ±0.02 eV)**

CCN=C(COC(C)=O)OC

{"ion_formed": "[CH2-]C(=O)OCC(=NCC)OC", "atom": "C", "deprotonation_enthalpy_ev": 15.810}

CN=C(CNC(C)=O)OC

{"ion_formed": "CN=C(C[N-]C(C)=O)OC", "atom": "N", "deprotonation_enthalpy_ev": 15.330}
{"ion_formed": "[CH2-]C(=O)NCC(=NC)OC", "atom": "C", "deprotonation_enthalpy_ev": 16.116}

CN=C(CO)OC

{"ion_formed": "CN=C(C[O-])OC", "atom": "O", "deprotonation_enthalpy_ev": 16.001}

CN=C(COC(C)=O)OC

{"ion_formed": "[CH2-]C(=O)OCC(=NC)OC", "atom": "C", "deprotonation_enthalpy_ev": 15.826}